Computed tautomers (gas phase, 298.15 K, ±0.014 to 0.03 eV)

tautomer A	tautomer B	ΔH (A to B) (eV)	ΔG (A to B) (eV)	B at equilibrium (%)
COC=C(N)C(O)NCc1ccc(F)cc1	COCC(N)C(=O)NCc1ccc(F)cc1	-1.072	-1.067	>99
COCC(N)=C(O)NCc1ccc(F)cc1	COCC(N)C(=O)NCc1ccc(F)cc1	-1.117	-1.111	>99
COCC(N)C(O)=NCc1ccc(F)cc1	COCC(N)C(=O)NCc1ccc(F)cc1	-0.555	-0.577	>99
COCC(=N)C(O)NCc1ccc(F)cc1	COCC(N)C(=O)NCc1ccc(F)cc1	-0.958	-0.961	>99
CSC1=NC(C(=N)O)C=C1	CSc1ccc(C(N)=O)[nH]1	-1.110	-1.149	>99
CSc1ccc(C(=N)O)[nH]1	CSc1ccc(C(N)=O)[nH]1	-0.613	-0.648	>99
CSC1=NC(C(N)=O)C=C1	CSc1ccc(C(N)=O)[nH]1	-0.539	-0.566	>99
CSC1=NC(=C(N)O)C=C1	CSc1ccc(C(N)=O)[nH]1	-0.757	-0.791	>99
C=C(O)NC1CCC(Cl)C1	CC(=O)NC1CCC(Cl)C1	-1.079	-1.114	>99
CC(O)=NC1CCC(Cl)C1	CC(=O)NC1CCC(Cl)C1	-0.564	-0.552	>99
N=C(CO)C(O)NC=CO	NC(CO)C(=O)NCC=O	-1.309	-1.283	>99
NC(CO)C(O)=NCC=O	NC(CO)C(=O)NCC=O	-0.614	-0.584	>99
N=C(CO)C(O)NCC=O	NC(CO)C(=O)NCC=O	-1.022	-0.995	>99
NC(CO)=C(O)NCC=O	NC(CO)C(=O)NCC=O	-1.157	-1.130	>99
C=CCOC(O)=NCCN	C=CCOC(=O)NCCN	-0.719	-0.772	>99
C#CCC=C(O)F	C#CCCC(=O)F	-1.065	-1.042	>99